# Computed electron affinities of radicals (isolated molecules, 298.15 K, machine-learned potential, ±0.6 kcal/mol)

{"radical": "C(#CC1=CC=C[N]1)COC1CCNCCCS1", "anion": "C(#Cc1ccc[n-]1)COC1CCNCCCS1", "electron_affinity_kcal_per_mol": 61.6}
{"radical": "C(#Cc1ccc[nH]1)COC1CC[N]CCCS1", "anion": "C(#Cc1ccc[nH]1)COC1CC[N-]CCCS1", "electron_affinity_kcal_per_mol": 19.0}